## Reaction enthalpies from bond strengths, calculated (isolated molecules, 298.15 K, bond dissociation enthalpies in kJ/mol, ±2 kJ/mol)

CC(CN)CCCl + Cl → CC(CN)CCl + CCl
Broken: C-C in CC(CN)CCCl 372.3, Cl-H in Cl 431.1
Formed: C-Cl in CC(CN)CCl 359.5, C-H in CCl 414.8
ΔH = 803.4 - 774.3 = 29.1 kJ/mol

C#CC[SiH2]C1CCC1 + CCl → C[SiH2]C1CCC1 + C#CCCl
Broken: Si-C in C#CC[SiH2]C1CCC1 327.3, C-Cl in CCl 349.7
Formed: Si-C in C[SiH2]C1CCC1 375.4, C-Cl in C#CCCl 291.3
ΔH = 677.0 - 666.7 = 10.3 kJ/mol